Vibrations of NCOC(=O)C[SiH3], C3H9NO2Si (calculated, isolated molecules, harmonic)

Vibrational wavenumbers, cm⁻¹: 27, 71, 96, 111, 190, 208, 376, 387, 458, 526, 547, 635, 712, 798, 830, 870, 934, 936, 955, 964, 970, 977, 1119, 1186, 1197, 1261, 1299, 1389, 1421, 1454, 1519, 1680, 1776, 2261, 2265, 2275, 3075, 3096, 3141, 3156, 3538, 3629
Zero-point energy: 77.6 kcal/mol
Entropy at 298.15 K (vibrations below 60 cm^-1 counted as 60): 396.8 J/(mol K)
Rotational constants (GHz): 4.169, 1.054, 0.931